## Calculated reaction enthalpies from bond strengths (isolated molecules, 298.15 K, bond dissociation enthalpies in kJ/mol, machine-learned potential, ±2 kJ/mol)

C=CC(CC)S(C)=O + methane (C) -> C=CC(C(C)C)S(C)=O + hydrogen ([H][H])
Broken: C-H in C=CC(CC)S(C)=O 408.3, C-H in methane (C) 438.0
Formed: C-C in C=CC(C(C)C)S(C)=O 362.5, H-H in hydrogen ([H][H]) 435.4
ΔH = 846.3 - 797.9 = 48.4 kJ/mol